Calculated conformers (gas phase, atoms numbered as in the SMILES, hydrogens last, machine-learned potential, ±0.4 kJ/mol)

O=S(=O)(c1ccccc1)C1CCCCCCC1:

conformer: shape | relative energy (kJ/mol)
1: O1-S2-C4-C5 -168°; O1-S2-C10-C11 -58° | 0.00
2: O1-S2-C4-C5 -155°; O1-S2-C10-C11 178° | 1.56
3: O1-S2-C4-C5 22°; O1-S2-C10-C11 -49° | 2.10
4: O1-S2-C4-C5 -150°; O1-S2-C10-C11 -175° | 2.18
5: O1-S2-C4-C5 -166°; O1-S2-C10-C11 -57° | 5.66

O=S(=O)(c1ccccc1)[C@@H]1CCCCCOC1:

1: O1-S2-C4-C5 24°; O1-S2-C10-C11 -50° | 0.00
2: O1-S2-C4-C5 -145°; O1-S2-C10-C11 -175° | 0.28
3: O1-S2-C4-C5 -156°; O1-S2-C10-C11 -51° | 0.67
4: O1-S2-C4-C5 35°; O1-S2-C10-C11 -173° | 2.17
5: O1-S2-C4-C5 -27°; O1-S2-C10-C11 177° | 2.54

O=S(=O)(c1ccccc1)[C@@H]1CCCc2ccoc2C1:

1: O1-S2-C4-C5 -164°; O1-S2-C10-C11 72° | 0.00
2: O1-S2-C4-C5 156°; O1-S2-C10-C11 178° | 0.57
3: O1-S2-C4-C5 -12°; O1-S2-C10-C11 51° | 1.22
4: O1-S2-C4-C5 144°; O1-S2-C10-C11 -56° | 4.90

O=S(=O)(c1ccccc1)[C@@H]1CCNC1:

1: O1-S2-C4-C5 -32°; O1-S2-C10-C11 -71° | 0.00
2: O1-S2-C4-C5 164°; O1-S2-C10-C11 46° | 0.04
3: O1-S2-C4-C5 -14°; O1-S2-C10-C11 46° | 0.40
4: O1-S2-C4-C5 156°; O1-S2-C10-C11 170° | 2.20
5: O1-S2-C4-C5 25°; O1-S2-C10-C11 -59° | 3.17